**Heats of reaction, calculated (isolated molecules, 298.15 K, ±0.4 to 0.9 kcal/mol)**

reaction: type | heat of reaction (kcal/mol) | Gibbs energy of reaction (kcal/mol)
C#Cc1ccc2cc(C(C)(C)C)oc2c1 + ClCl (chlorine) -> C#Cc1ccc2c(Cl)c(C(C)(C)C)oc2c1 + Cl (hydrogen chloride): chlorination of the aromatic ring | -24.8 | -24.1
C#Cc1ccc2cc(C(C)(C)C)oc2c1 + [H][H] (hydrogen) -> C=Cc1ccc2cc(C(C)(C)C)oc2c1: hydrogenation of the C#C bond to C=C | -40.7 | -31.9
C#Cc1ccc2cc(C(C)(C)C)oc2c1 + C (methane) -> C#C (acetylene) + Cc1ccc2cc(C(C)(C)C)oc2c1: exchange of groups with methane | 8.5 | 7.8
C#Cc1ccc2cc(C(C)(C)C)oc2c1 + ClCl (chlorine) -> C#Cc1cc(Cl)c2cc(C(C)(C)C)oc2c1 + Cl (hydrogen chloride): chlorination of the aromatic ring | -29.4 | -28.9
Oc1cccc2cc(S)[nH]c12 + ClCl (chlorine) -> Oc1cc(Cl)cc2cc(S)[nH]c12 + Cl (hydrogen chloride): chlorination of the aromatic ring | -29.1 | -28.7
Oc1cccc2cc(S)[nH]c12 + O[N+](=O)[O-] (nitric acid) -> O=[N+]([O-])c1ccc2cc(S)[nH]c2c1O + O (water): nitration of the aromatic ring with nitric acid | -36.2 | -34.1
Oc1cccc2cc(S)[nH]c12 + O[N+](=O)[O-] (nitric acid) -> O=[N+]([O-])c1ccc(O)c2[nH]c(S)cc12 + O (water): nitration of the aromatic ring with nitric acid | -31.8 | -30.3
Oc1cccc2cc(S)[nH]c12 + ClCl (chlorine) -> Oc1cccc2c(Cl)c(S)[nH]c12 + Cl (hydrogen chloride): chlorination of the aromatic ring | -26.9 | -27.2
O=C(O)C=CP + Cl (hydrogen chloride) -> O=C(O)C(Cl)CP: addition of hydrogen chloride to the C=C bond | -10.5 | -0.3
O=C(O)C=CP + BrBr (bromine) -> O=C(O)C(Br)C(P)Br: addition of bromine to the C=C bond | -21.3 | -10.3
O=C(O)C=CP -> C=CP + O=C=O (carbon dioxide): loss of carbon dioxide | -3.7 | -14.6
O=C(O)C=CP + CO (methanol) -> COC(=O)C=CP + O (water): esterification with methanol | -5.1 | -4.0
CC#CCCCCc1ccccc1 + ClCl (chlorine) -> CC#CCCCCc1ccc(Cl)cc1 + Cl (hydrogen chloride): chlorination of the aromatic ring | -29.6 | -29.2
CC#CCCCCc1ccccc1 + C (methane) -> CC#CCCC + CCc1ccccc1 (ethylbenzene): exchange of groups with methane | 3.1 | -0.2
CC#CCCCCc1ccccc1 + O[N+](=O)[O-] (nitric acid) -> CC#CCCCCc1ccc([N+](=O)[O-])cc1 + O (water): nitration of the aromatic ring with nitric acid | -31.3 | -30.0
CC#CCCCCc1ccccc1 + ClCl (chlorine) -> CC#CCCCC(Cl)c1ccccc1 + Cl (hydrogen chloride): chlorination of a saturated carbon | -30.9 | -30.1
CC1NC1C(N)=O + C (methane) -> CC1NC1C + NC=O (formamide): exchange of groups with methane | 10.9 | 9.0
CC1NC1C(N)=O + ClCl (chlorine) -> CC1NC1(Cl)C(N)=O + Cl (hydrogen chloride): chlorination of a saturated carbon | -29.9 | -28.8
CC1NC1C(N)=O + O (water) -> CC1NC1C(=O)O + N (ammonia): hydrolysis of the C(=O)-N bond | 1.6 | 2.3
CC1NC1C(N)=O + ClCl (chlorine) -> NC(=O)C1NC1CCl + Cl (hydrogen chloride): chlorination of a saturated carbon | -28.1 | -27.4
CC(=O)OCC(=O)SCC(=O)O + ClCl (chlorine) -> CC(=O)OC(Cl)C(=O)SCC(=O)O + Cl (hydrogen chloride): chlorination of a saturated carbon | -24.7 | -23.9
CC(=O)OCC(=O)SCC(=O)O + OO (hydrogen peroxide) -> CC(=O)OCC(=O)S(=O)CC(=O)O + O (water): oxidation of the sulfur atom with hydrogen peroxide | -41.4 | -39.9
CC(=O)OCC(=O)SCC(=O)O -> CSC(=O)COC(C)=O + O=C=O (carbon dioxide): loss of carbon dioxide | -9.7 | -21.0
CC(=O)OCC(=O)SCC(=O)O + C (methane) -> CC(=O)O (acetic acid) + CSC(=O)COC(C)=O: exchange of groups with methane | -0.6 | -3.9